Distorted molecules, computed positions (Å) and forces (kJ/mol/Å, ±0.9). Atoms in the order of the SMILES, hydrogens last

## OB(O)[C@@H]1C=C[C@H](Br)C=C1

Energy above the relaxed shape: 26.8 kJ/mol

{"atoms": ["O", "B", "O", "C", "C", "C", "C", "Br", "C", "C", "H", "H", "H", "H", "H", "H", "H", "H"],
 "positions": [[-2.01, 0.218, 2.459], [-1.328, -0.145, 1.291], [-1.788, -1.239, 0.592], [-0.045, 0.74, 0.85], [-0.299, 1.338, -0.474], [0.259, 0.86, -1.635], [1.142, -0.306, -1.593], [0.194, -1.919, -2.25], [1.738, -0.618, -0.242], [1.154, -0.155, 0.879], [-2.728, -0.346, 2.582], [-1.274, -1.448, -0.204], [0.051, 1.512, 1.613], [-0.959, 2.182, -0.536], [0.029, 1.316, -2.543], [1.922, -0.214, -2.357], [2.557, -1.275, -0.267], [1.569, -0.398, 1.804]],
 "forces": [[244.4, 96.6, -162.3], [-71.9, -13.1, 62.2], [47.7, 72.6, 25.5], [-35.8, -62.6, 61.3], [84.3, -52.8, -188.6], [-90.1, 21.2, 313.4], [130.3, 7.6, -5.7], [-28.2, -29.7, -6.6], [-182.7, 93.2, -35.7], [8.0, 27.1, -186.9], [-177.5, -136.4, 40.9], [-14.7, 4.6, 20.6], [0.9, 8.1, 1.8], [-18.4, 23.4, 5.0], [-25.1, 52.2, -132.9], [-12.2, -11.9, 23.1], [93.0, -64.6, 27.8], [48.0, -35.6, 136.9]]}

## Nc1ccc(CN(C=O)Cc2cccs2)cc1

Energy above the relaxed shape: 315.1 kJ/mol

{"atoms": ["N", "C", "C", "C", "C", "C", "N", "C", "O", "C", "C", "C", "C", "C", "S", "C", "C", "H", "H", "H", "H", "H", "H", "H", "H", "H", "H", "H", "H", "H", "H"],
 "positions": [[1.46, -3.7, 2.728], [1.092, -2.348, 2.222], [-0.219, -2.165, 1.743], [-0.535, -0.955, 1.319], [0.399, 0.2, 1.29], [0.094, 1.512, 0.69], [0.694, 1.64, -0.64], [1.828, 2.509, -0.705], [2.286, 3.168, 0.311], [0.459, 0.75, -1.674], [-1.013, 0.902, -2.076], [-1.913, -0.05, -2.22], [-3.287, 0.373, -2.705], [-3.252, 1.712, -2.83], [-1.661, 2.382, -2.551], [1.793, -0.109, 1.678], [1.963, -1.377, 2.256], [0.651, -4.248, 3.121], [2.089, -3.715, 3.357], [-0.953, -2.88, 1.935], [-1.579, -0.687, 0.929], [0.359, 2.246, 1.247], [-1.034, 1.541, 0.483], [2.316, 2.468, -1.696], [0.716, -0.214, -1.523], [1.154, 1.066, -2.544], [-1.717, -1.101, -2.073], [-4.107, -0.238, -2.876], [-3.955, 2.297, -3.25], [2.528, 0.675, 1.664], [3.022, -1.642, 2.604]],
 "forces": [[-712.0, 71.2, -525.5], [-244.8, -520.6, 131.1], [187.4, -75.7, 125.6], [-126.5, 558.7, -193.3], [236.0, -341.6, 59.7], [-423.6, -493.8, -461.5], [372.2, 340.9, 208.6], [1.8, 24.8, 362.4], [-176.7, -229.0, -394.6], [-125.8, 301.1, -348.5], [169.1, -8.2, -38.0], [-347.6, -241.6, -81.9], [407.1, 64.8, 153.6], [252.1, -99.8, 37.4], [-94.8, 131.5, -1.1], [-427.5, 14.2, 11.7], [563.3, 240.9, -18.6], [98.3, 108.2, -91.2], [566.2, 33.3, 518.9], [-93.1, -123.5, -20.6], [139.6, -59.9, 71.5], [178.0, 476.1, 328.0], [125.2, 18.8, 56.0], [-15.9, 33.6, 34.2], [46.5, -317.8, 100.4], [-116.7, -30.3, 104.5], [20.0, -8.8, 22.6], [-115.7, -103.4, -21.6], [-217.8, 196.0, -99.4], [28.9, -1.9, 2.1], [-153.1, 42.4, -32.5]]}